Enthalpies of isomers of C12H18ClFN2O (calculated, isolated molecules, 298.15 K, ±1.1 kJ/mol):

isomer,relative enthalpy (kJ/mol)
CO[C@@H]([C@@H]1N[C@@H]1F)[C@H](C#N)C[C@H]1CC[C@@H](Cl)C1,5.9
CO[C@@H]([C@@H]1N[C@@H]1F)[C@H](C#N)C[C@H]1CC[C@H](Cl)C1,1.5
CO[C@@H]([C@@H]1N[C@@H]1F)[C@@H](C#N)C[C@H]1CC[C@H](Cl)C1,0.9
CO[C@@H]([C@H]1N[C@@H]1F)[C@@H](C#N)C[C@@H]1CC[C@@H](Cl)C1,0.0